## Calculated conformers (gas phase, atoms numbered as in the SMILES, hydrogens last, ±0.4 kJ/mol)

### CS[C@@H]1CN(Cc2ccccc2)CCO1

{"conformer": "1", "shape": "C1-S2-C3-C4 -173°; C4-N5-C6-C7 172°; N5-C6-C7-C8 123°; S2 on C3 equatorial; C6 on N5 equatorial", "energy_above_the_lowest_kj_per_mol": 0.00}
{"conformer": "2", "shape": "C1-S2-C3-C4 66°; C4-N5-C6-C7 173°; N5-C6-C7-C8 126°; S2 on C3 equatorial; C6 on N5 equatorial", "energy_above_the_lowest_kj_per_mol": 2.32}
{"conformer": "3", "shape": "C1-S2-C3-C4 64°; C4-N5-C6-C7 66°; N5-C6-C7-C8 -126°; S2 on C3 equatorial; C6 on N5 equatorial", "energy_above_the_lowest_kj_per_mol": 2.83}
{"conformer": "4", "shape": "C1-S2-C3-C4 -80°; C4-N5-C6-C7 173°; N5-C6-C7-C8 -59°; S2 on C3 equatorial; C6 on N5 equatorial", "energy_above_the_lowest_kj_per_mol": 10.04}
{"conformer": "5", "shape": "C1-S2-C3-C4 -174°; C4-N5-C6-C7 -169°; N5-C6-C7-C8 -130°; S2 on C3 equatorial; C6 on N5 axial", "energy_above_the_lowest_kj_per_mol": 13.77}

### CS[C@@H]1CN(F)CCO1

{"conformer": "1", "shape": "C1-S2-C3-C4 -168°; S2 on C3 axial; F6 on N5 equatorial", "energy_above_the_lowest_kj_per_mol": 0.00}
{"conformer": "2", "shape": "C1-S2-C3-C4 27°; S2 on C3 axial; F6 on N5 equatorial", "energy_above_the_lowest_kj_per_mol": 13.05}
{"conformer": "3", "shape": "C1-S2-C3-C4 -67°; S2 on C3 axial; F6 on N5 equatorial", "energy_above_the_lowest_kj_per_mol": 16.71}
{"conformer": "4", "shape": "C1-S2-C3-C4 -173°", "energy_above_the_lowest_kj_per_mol": 31.11}
{"conformer": "5", "shape": "C1-S2-C3-C4 -177°", "energy_above_the_lowest_kj_per_mol": 32.49}

### CS[C@@H]1CN([N+](=O)[O-])CCO1

{"conformer": "1", "shape": "C1-S2-C3-C4 -174°; C4-N5-N6-O7 -25°", "energy_above_the_lowest_kj_per_mol": 0.00}
{"conformer": "2", "shape": "C1-S2-C3-C4 -173°; C4-N5-N6-O7 23°", "energy_above_the_lowest_kj_per_mol": 2.41}
{"conformer": "3", "shape": "C1-S2-C3-C4 -174°; C4-N5-N6-O7 -26°", "energy_above_the_lowest_kj_per_mol": 4.20}
{"conformer": "4", "shape": "C1-S2-C3-C4 65°; C4-N5-N6-O7 24°", "energy_above_the_lowest_kj_per_mol": 4.42}
{"conformer": "5", "shape": "C1-S2-C3-C4 -76°; C4-N5-N6-O7 25°", "energy_above_the_lowest_kj_per_mol": 11.16}

### CSN1CCO[C@@H](CN)C1

{"conformer": "1", "shape": "C1-S2-N3-C4 116°; O6-C7-C8-N9 61°; C7-C8-N9-H21 -179°; S2 on N3 equatorial; C8 on C7 equatorial", "energy_above_the_lowest_kj_per_mol": 0.00}
{"conformer": "2", "shape": "C1-S2-N3-C4 120°; O6-C7-C8-N9 -172°; C7-C8-N9-H21 75°; S2 on N3 equatorial; C8 on C7 equatorial", "energy_above_the_lowest_kj_per_mol": 2.00}
{"conformer": "3", "shape": "C1-S2-N3-C4 -119°; O6-C7-C8-N9 -60°; C7-C8-N9-H21 -64°; S2 on N3 axial; C8 on C7 equatorial", "energy_above_the_lowest_kj_per_mol": 2.56}
{"conformer": "4", "shape": "C1-S2-N3-C4 -116°; O6-C7-C8-N9 -63°; C7-C8-N9-H21 59°; S2 on N3 axial; C8 on C7 equatorial", "energy_above_the_lowest_kj_per_mol": 2.90}
{"conformer": "5", "shape": "C1-S2-N3-C4 65°; O6-C7-C8-N9 -57°; C7-C8-N9-H21 171°; S2 on N3 equatorial; C8 on C7 axial", "energy_above_the_lowest_kj_per_mol": 3.34}